**Geometry, computed (gas phase, Å, at the energy minimum)**

**C[C@H]1SNC[C@H]1C#N, C5H8N2S**

16
C[C@H]1SNC[C@H]1C#N
H -2.237 -0.038 -0.204
C -1.788 -0.970 0.135
C 0.466 0.179 0.703
S 0.231 -0.723 -1.805
H 0.737 -0.152 1.706
C -0.281 -0.944 -0.045
H -2.049 -1.124 1.183
H -2.219 -1.786 -0.443
H 2.199 1.424 0.170
N 1.269 0.622 -1.529
N -0.974 2.362 0.880
H 0.726 1.473 -1.633
H 0.144 -1.891 0.284
C -0.351 1.389 0.824
C 1.712 0.505 -0.149
H 2.414 -0.326 -0.077

Rotational constants (GHz): 2.386, 1.722, 1.268

**C[C@H]1SNC[C@@H]1C#N, C5H8N2S**

16
C[C@H]1SNC[C@@H]1C#N
C -0.775 -0.643 1.169
H 1.258 1.114 -0.799
C 0.451 -0.623 0.227
H 0.503 -1.526 -0.383
H -0.641 -1.335 1.999
C 0.297 0.621 -0.674
S -0.829 1.725 0.283
H -0.219 0.941 2.313
C 1.671 -0.534 1.032
C -0.311 0.287 -2.025
N 2.607 -0.431 1.703
N -0.961 0.711 1.660
H -1.239 -0.269 -1.901
H 0.383 -0.306 -2.621
H -1.656 -0.927 0.595
H -0.541 1.197 -2.577

Rotational constants (GHz): 2.443, 1.547, 1.235

**O[C@H](F)/C=C\Cc1ccccc1, C10H11FO**

23
O[C@H](F)/C=C\Cc1ccccc1
O 2.064 -2.785 0.825
H 0.602 1.152 -2.021
C -0.679 0.739 -0.369
C -2.916 1.325 1.209
C -2.661 2.061 0.058
F 3.175 -2.650 -1.135
C 2.155 -2.092 -0.369
H 1.798 -3.688 0.633
C 2.497 -0.678 -0.062
C 1.794 0.390 -0.439
H 0.356 -0.552 -1.724
H -0.261 -0.780 1.091
H 3.392 -0.560 0.536
H 2.146 1.363 -0.114
C 0.520 0.405 -1.230
H -3.777 1.552 1.820
H 1.252 -2.203 -0.968
C -1.548 1.767 -0.724
H -3.324 2.864 -0.230
C -0.939 0.008 0.791
H -2.241 -0.277 2.469
C -2.051 0.297 1.573
H -1.353 2.342 -1.620

Rotational constants (GHz): 2.252, 0.429, 0.382

**C(=N/c1cccc2nsnc12)/c1ncc[nH]1, C10H7N5S**

23
C(=N/c1cccc2nsnc12)/c1ncc[nH]1
N 0.410 -1.283 -0.935
H 2.144 1.193 2.894
C 1.291 1.464 0.933
H 0.582 -0.928 -0.010
H 2.236 1.749 0.494
N 0.061 -1.300 -3.123
C 0.385 -2.595 -1.314
C -1.060 1.063 0.751
C -1.112 0.756 2.148
H 0.526 -3.395 -0.611
C 0.173 0.921 -2.146
H 0.132 1.277 -3.170
S -3.294 0.514 1.267
C 0.209 -0.532 -2.056
N -2.247 0.955 0.132
C 1.228 1.148 2.322
H 0.074 -3.426 -3.330
C 0.177 1.420 0.131
C 0.162 -2.583 -2.668
H 0.014 0.564 3.996
C 0.061 0.800 2.944
N -2.349 0.425 2.565
N 0.196 1.795 -1.216

Rotational constants (GHz): 0.790, 0.389, 0.339

**C(=N\c1cccc2nsnc12)/c1ncc[nH]1, C10H7N5S**

23
C(=N\c1cccc2nsnc12)/c1ncc[nH]1
C 1.829 3.256 -1.457
C 1.293 0.902 -1.764
N -0.895 -3.050 0.190
S 0.232 3.604 1.927
C 0.561 1.960 0.250
C -2.325 -3.649 1.721
C 1.879 2.117 -2.209
N -0.007 2.082 1.462
N 0.087 -0.476 -0.274
N -2.125 -2.304 1.876
H 1.359 0.019 -2.383
C -1.570 -4.131 0.679
H 2.270 4.187 -1.778
H -0.248 -3.007 -0.578
H -1.094 0.138 1.356
C 1.168 3.180 -0.204
C -0.740 -0.646 0.694
C -1.258 -1.974 0.936
H -1.462 -5.116 0.264
C 0.622 0.781 -0.569
H -2.994 -4.197 2.360
N 1.042 4.192 0.671
H 2.376 2.129 -3.168

Rotational constants (GHz): 1.094, 0.254, 0.206

**C[S@](=O)C[C@H](N)C#N, C4H8N2OS**

16
C[S@](=O)C[C@H](N)C#N
H 0.744 1.714 0.789
C 0.261 1.423 -0.155
H -0.758 -2.623 -0.230
H -1.641 1.217 0.490
H -0.240 -0.436 -1.119
H -1.300 2.734 -0.047
H -0.187 -3.264 1.335
N -1.156 1.749 -0.226
O -1.308 -0.576 1.588
C 0.445 -0.085 -0.346
C 0.033 -2.584 0.516
H 1.002 -2.824 0.081
H 1.475 -0.331 -0.606
N 1.564 2.685 -2.056
C 0.980 2.135 -1.225
S 0.085 -0.933 1.210

Rotational constants (GHz): 3.717, 0.953, 0.816